## Computed enthalpies of homolysis (isolated molecules, 298.15 K, machine-learned potential, ±0.02 eV)

### C=Cc1coc(CC)n1

| bond | radicals formed | enthalpy of homolysis (eV) |
| --- | --- | --- |
| C-C | [CH]=C (vinyl radical) + CCc1n[c]co1 | 5.378 |
| C-H | C=Cc1[c]oc(CC)n1 + [H] (hydrogen atom) | 5.246 |
| C-H | [CH]=Cc1coc(CC)n1 + [H] (hydrogen atom) | 4.890 |
| C-C | C=Cc1co[c]n1 + [CH2]C (ethyl radical) | 4.864 |
| C-H | C=[C]c1coc(CC)n1 + [H] (hydrogen atom) | 4.641 |
| C-H | [CH2]Cc1nc(C=C)co1 + [H] (hydrogen atom) | 4.441 |
| C-H | C=Cc1coc([CH]C)n1 + [H] (hydrogen atom) | 3.767 |
| C-C | [CH2]c1nc(C=C)co1 + [CH3] (methyl radical) | 3.388 |

### C=Cc1coc(CN)n1

| bond | radicals formed | enthalpy of homolysis (eV) |
| --- | --- | --- |
| C-C | [CH]=C (vinyl radical) + NCc1n[c]co1 | 5.395 |
| C-H | C=Cc1[c]oc(CN)n1 + [H] (hydrogen atom) | 5.244 |
| C-H | [CH]=Cc1coc(CN)n1 + [H] (hydrogen atom) | 4.893 |
| C-H | C=[C]c1coc(CN)n1 + [H] (hydrogen atom) | 4.780 |
| C-C | C=Cc1co[c]n1 + [CH2]N | 4.558 |
| N-H | C=Cc1coc(C[NH])n1 + [H] (hydrogen atom) | 4.378 |
| C-H | C=Cc1coc([CH]N)n1 + [H] (hydrogen atom) | 3.478 |
| C-N | [CH2]c1nc(C=C)co1 + [NH2] (amino radical) | 3.195 |

### C=Cc1coc(N(C)C)n1

| bond | radicals formed | enthalpy of homolysis (eV) |
| --- | --- | --- |
| C-C | [CH]=C (vinyl radical) + CN(C)c1n[c]co1 | 5.394 |
| C-H | C=Cc1[c]oc(N(C)C)n1 + [H] (hydrogen atom) | 5.168 |
| C-H | [CH]=Cc1coc(N(C)C)n1 + [H] (hydrogen atom) | 4.888 |
| C-N | C=Cc1co[c]n1 + C[N]C | 4.694 |
| C-H | C=[C]c1coc(N(C)C)n1 + [H] (hydrogen atom) | 4.617 |
| C-H | [CH2]N(C)c1nc(C=C)co1 + [H] (hydrogen atom) | 4.007 |
| C-N | C=Cc1coc([N]C)n1 + [CH3] (methyl radical) | 3.049 |